# Conformers (computed, isolated molecules, atoms numbered as in the SMILES, hydrogens last, machine-learned potential, ±0.4 kJ/mol)

## COC(=O)n1nc(SC)c(/C(O)=N\c2cnnnc2F)n1

| conformer | shape | ΔE (kJ/mol) |
| --- | --- | --- |
| 1 | C1-O2-C3-O4 1°; O2-C3-N5-N6 179°; N6-C7-S8-C9 -1°; C7-C10-C11-O12 6°; C10-C11-O12-H28 -179° | 0.0 |
| 2 | C1-O2-C3-O4 0°; O2-C3-N5-N6 2°; N6-C7-S8-C9 -4°; C7-C10-C11-O12 16°; C10-C11-O12-H28 -178° | 5.5 |
| 3 | C1-O2-C3-O4 0°; O2-C3-N5-N6 1°; N6-C7-S8-C9 -2°; C7-C10-C11-O12 10°; C10-C11-O12-H28 -178° | 5.6 |

## C=CCC(=O)NCC1CC1

| conformer | shape | ΔE (kJ/mol) |
| --- | --- | --- |
| 1 | C1-C2-C3-C4 -125°; C2-C3-C4-O5 -65°; C3-C4-N6-C7 179°; C4-N6-C7-C8 -96°; N6-C7-C8-C9 148° | 0.0 |
| 2 | C1-C2-C3-C4 120°; C2-C3-C4-O5 86°; C3-C4-N6-C7 169°; C4-N6-C7-C8 -83°; N6-C7-C8-C9 -82° | 0.4 |
| 3 | C1-C2-C3-C4 128°; C2-C3-C4-O5 55°; C3-C4-N6-C7 175°; C4-N6-C7-C8 -106°; N6-C7-C8-C9 -82° | 0.5 |
| 4 | C1-C2-C3-C4 -127°; C2-C3-C4-O5 -62°; C3-C4-N6-C7 -179°; C4-N6-C7-C8 -139°; N6-C7-C8-C9 -81° | 0.6 |
| 5 | C1-C2-C3-C4 -127°; C2-C3-C4-O5 -61°; C3-C4-N6-C7 -179°; C4-N6-C7-C8 157°; N6-C7-C8-C9 81° | 0.8 |

## CC(C)(C)CC(=O)OCCN

| conformer | shape | ΔE (kJ/mol) |
| --- | --- | --- |
| 1 | C1-C2-C5-C6 173°; C2-C5-C6-O7 76°; C5-C6-O8-C9 177°; C6-O8-C9-C10 -86°; O8-C9-C10-N11 -64° | 0.0 |
| 2 | C1-C2-C5-C6 -175°; C2-C5-C6-O7 -81°; C5-C6-O8-C9 -176°; C6-O8-C9-C10 171°; O8-C9-C10-N11 -62° | 0.2 |
| 3 | C1-C2-C5-C6 -174°; C2-C5-C6-O7 -78°; C5-C6-O8-C9 -178°; C6-O8-C9-C10 177°; O8-C9-C10-N11 64° | 0.8 |
| 4 | C1-C2-C5-C6 66°; C2-C5-C6-O7 -77°; C5-C6-O8-C9 -177°; C6-O8-C9-C10 -178°; O8-C9-C10-N11 62° | 1.0 |

## COC(C)(CBr)OC

| conformer | shape | ΔE (kJ/mol) |
| --- | --- | --- |
| 1 | C1-O2-C3-C4 -177°; O2-C3-C5-Br6 -53°; O2-C3-O7-C8 62° | 0.0 |
| 2 | C1-O2-C3-C4 -178°; O2-C3-C5-Br6 172°; O2-C3-O7-C8 -65° | 5.4 |
| 3 | C1-O2-C3-C4 180°; O2-C3-C5-Br6 -82°; O2-C3-O7-C8 -59° | 13.4 |
| 4 | C1-O2-C3-C4 -77°; O2-C3-C5-Br6 177°; O2-C3-O7-C8 -109° | 18.0 |
| 5 | C1-O2-C3-C4 70°; O2-C3-C5-Br6 66°; O2-C3-O7-C8 -171° | 19.9 |

19
COC(C)(CBr)OC conformer 1, 0.0 kJ/mol
C 0.365 -1.787 -1.054
O 0.312 -1.151 0.213
C 0.260 0.249 0.183
C 0.292 0.692 1.630
C 1.372 0.888 -0.647
Br 3.138 0.293 -0.129
O -0.889 0.707 -0.506
C -2.127 0.325 0.071
H 1.337 -1.645 -1.528
H -0.423 -1.422 -1.714
H 0.219 -2.846 -0.865
H 0.141 1.768 1.691
H 1.253 0.436 2.068
H -0.485 0.183 2.194
H 1.350 1.964 -0.518
H 1.252 0.646 -1.697
H -2.337 0.891 0.979
H -2.142 -0.741 0.298
H -2.888 0.550 -0.670

19
COC(C)(CBr)OC conformer 2, 5.4 kJ/mol
C -0.893 1.198 1.538
O -0.814 0.956 0.142
C -0.207 -0.266 -0.242
C -0.204 -0.238 -1.757
C -1.019 -1.420 0.332
Br -0.449 -3.155 -0.316
O 1.072 -0.397 0.320
C 2.025 0.554 -0.123
H -1.119 2.254 1.648
H 0.052 0.974 2.032
H -1.691 0.619 2.006
H 0.207 0.705 -2.106
H 0.381 -1.065 -2.148
H -1.225 -0.320 -2.124
H -2.062 -1.312 0.056
H -0.908 -1.462 1.410
H 1.634 1.569 -0.052
H 2.336 0.357 -1.150
H 2.884 0.449 0.533

19
COC(C)(CBr)OC conformer 3, 13.4 kJ/mol
C 1.516 -0.665 1.320
O 0.121 -0.492 1.112
C -0.297 -0.233 -0.206
C -1.811 -0.111 -0.101
C 0.002 -1.374 -1.181
Br 1.799 -1.442 -1.911
O 0.307 0.914 -0.735
C 0.063 2.110 -0.013
H 1.670 -0.578 2.392
H 2.092 0.099 0.800
H 1.850 -1.647 0.987
H -2.074 0.579 0.697
H -2.225 0.241 -1.043
H -2.241 -1.081 0.141
H -0.642 -1.281 -2.049
H -0.173 -2.325 -0.689
H 0.303 1.990 1.043
H -0.974 2.435 -0.111
H 0.712 2.862 -0.452

19
COC(C)(CBr)OC conformer 4, 18.0 kJ/mol
C 0.362 -1.281 1.689
O 0.366 -1.457 0.286
C 0.100 -0.289 -0.474
C -1.385 0.031 -0.448
C 0.590 -0.710 -1.853
Br 0.296 0.654 -3.195
O 0.937 0.761 -0.062
C 0.381 1.843 0.662
H 0.568 -2.257 2.117
H -0.607 -0.935 2.056
H 1.138 -0.581 1.998
H -1.732 0.228 0.564
H -1.614 0.891 -1.071
H -1.922 -0.834 -0.832
H 0.075 -1.603 -2.188
H 1.660 -0.877 -1.806
H -0.101 1.522 1.587
H -0.332 2.406 0.060
H 1.218 2.488 0.910